Computed tautomers (isolated molecules, 298.15 K, machine-learned potential, ±0.4 kcal/mol)

tautomer A	tautomer B	ΔH (A to B) (kcal/mol)	ΔG (A to B) (kcal/mol)	B at equilibrium (%)
OC(O)=C1CC(S)CO1	O=C(O)C1CC(S)CO1	-23.8	-23.3	>99
OC(O)=C1CCOC1	O=C(O)C1CCOC1	-25.3	-24.6	>99
OC=C1CC(Br)CO1	O=CC1CC(Br)CO1	-4.8	-4.8	>99
OC=C1CC(Cl)CO1	O=CC1CC(Cl)CO1	-4.8	-4.9	>99
OC=C1CC(O)CO1	O=CC1CC(O)CO1	-4.6	-4.5	>99